**Calculated vibrations (isolated molecules, harmonic)**

C=C[C@@H](CCl)N/C=C/CC, C8H14ClN

Vibrational wavenumbers, cm⁻¹: 42, 54, 72, 104, 116, 149, 191, 223, 241, 301, 328, 368, 419, 426, 523, 590, 646, 723, 780, 783, 818, 842, 927, 935, 945, 967, 1020, 1032, 1075, 1092, 1106, 1144, 1167, 1211, 1242, 1278, 1288, 1308, 1324, 1338, 1354, 1367, 1388, 1411, 1457, 1480, 1490, 1504, 1512, 1521, 1689, 1724, 2978, 3023, 3034, 3065, 3096, 3109, 3116, 3141, 3160, 3164, 3169, 3175, 3238, 3564
Zero-point energy: 545 kJ/mol
Entropy at 298.15 K (vibrations below 60 cm^-1 counted as 60): 459.3 J/(mol K)
Rotational constants (GHz): 1.793, 0.513, 0.423

C=C[C@@H](CCl)N/C=C\NC(C)=O, C8H13ClN2O

Vibrational wavenumbers, cm⁻¹: 34, 46, 56, 65, 73, 106, 125, 184, 199, 226, 261, 326, 344, 401, 437, 494, 509, 538, 617, 635, 694, 701, 769, 790, 845, 848, 930, 937, 949, 959, 1016, 1018, 1051, 1060, 1098, 1117, 1163, 1216, 1231, 1286, 1290, 1311, 1320, 1348, 1366, 1409, 1423, 1463, 1479, 1490, 1497, 1542, 1568, 1698, 1723, 1732, 2995, 3058, 3082, 3143, 3144, 3147, 3148, 3154, 3188, 3222, 3240, 3421, 3642
Zero-point energy: 542 kJ/mol
Entropy at 298.15 K (vibrations below 60 cm^-1 counted as 60): 499.5 J/(mol K)
Rotational constants (GHz): 1.400, 0.366, 0.300

C=C[C@@H](CCl)N/C=C/O, C6H10ClNO

Vibrational wavenumbers, cm⁻¹: 56, 64, 91, 105, 152, 193, 271, 307, 326, 359, 392, 440, 505, 613, 672, 768, 785, 818, 870, 929, 945, 954, 1024, 1076, 1096, 1119, 1167, 1210, 1221, 1266, 1280, 1311, 1330, 1348, 1366, 1390, 1459, 1476, 1499, 1693, 1730, 2983, 3095, 3145, 3157, 3160, 3167, 3204, 3240, 3526, 3831
Zero-point energy: 408 kJ/mol
Entropy at 298.15 K (vibrations below 60 cm^-1 counted as 60): 429.0 J/(mol K)
Rotational constants (GHz): 1.515, 0.769, 0.537